**Tautomeric equilibria (computed, isolated molecules, 298.15 K, ±2 kJ/mol)**

tautomer A: tautomer B | ΔH (A to B) (kJ/mol) | ΔG (A to B) (kJ/mol)
- CC(C)c1nc(F)cc(C#N)n1: CC(C)=C1N=C(C#N)C=C(F)N1 | 104.5 | 98.8
- CC(C)c1nc(N)cc(S(C)(=O)=O)n1: CC(C)=C1N=C(N)C=C(S(C)(=O)=O)N1 | 96.8 | 92.7
- CC(C)c1nc(N)cc(S(C)(=O)=O)n1: CC(C)=C1N=C(S(C)(=O)=O)C=C(N)N1 | 107.4 | 103.0
- CC(C)c1nc(N)cc(S(C)(=O)=O)n1: CC(C)=C1NC(=N)C=C(S(C)(=O)=O)N1 | 115.1 | 110.5
- CC(C)c1nc(N)cc(S(C)(=O)=O)n1: CC(C)c1nc(=N)cc(S(C)(=O)=O)[nH]1 | 73.6 | 73.9
- CCc1cc(C#N)nc(C(N)=O)n1: C=CC1=CC(C#N)=NC(C(=N)O)N1 | 154.7 | 156.8
- CCc1cc(C#N)nc(C(N)=O)n1: CCc1cc(C#N)nc(C(=N)O)n1 | 48.8 | 51.2
- CCc1cc(C#N)nc(C(N)=O)n1: C=CC1=NC(C(=N)O)NC(C#N)=C1 | 155.3 | 156.9